# Conformers (calculated, isolated molecules, atoms numbered as in the SMILES, hydrogens last, machine-learned potential, ±0.1 kcal/mol)

## C=CCCO[SiH2]Br

conformer,shape,ΔE (kcal/mol)
1,C1-C2-C3-C4 -118°; C2-C3-C4-O5 -61°; C3-C4-O5-Si6 180°; C4-O5-Si6-Br7 64°,0.00
2,C1-C2-C3-C4 122°; C2-C3-C4-O5 63°; C3-C4-O5-Si6 178°; C4-O5-Si6-Br7 64°,0.08
3,C1-C2-C3-C4 -118°; C2-C3-C4-O5 -176°; C3-C4-O5-Si6 177°; C4-O5-Si6-Br7 -61°,0.09
4,C1-C2-C3-C4 116°; C2-C3-C4-O5 178°; C3-C4-O5-Si6 -167°; C4-O5-Si6-Br7 -60°,0.14
5,C1-C2-C3-C4 120°; C2-C3-C4-O5 -65°; C3-C4-O5-Si6 176°; C4-O5-Si6-Br7 64°,0.32

## CSC/C=N/CO

conformer,shape,ΔE (kcal/mol)
1,C1-S2-C3-C4 -68°; S2-C3-C4-N5 110°; C4-N5-C6-O7 124°; N5-C6-O7-H16 52°,0.00
2,C1-S2-C3-C4 -68°; S2-C3-C4-N5 109°; C4-N5-C6-O7 -127°; N5-C6-O7-H16 -48°,0.27
3,C1-S2-C3-C4 67°; S2-C3-C4-N5 -111°; C4-N5-C6-O7 0°; N5-C6-O7-H16 176°,0.73
4,C1-S2-C3-C4 75°; S2-C3-C4-N5 119°; C4-N5-C6-O7 -2°; N5-C6-O7-H16 176°,2.52

## CSC/C=N\CO

conformer,shape,ΔE (kcal/mol)
1,C1-S2-C3-C4 -66°; S2-C3-C4-N5 112°; C4-N5-C6-O7 -157°; N5-C6-O7-H16 -35°,0.00
2,C1-S2-C3-C4 67°; S2-C3-C4-N5 -118°; C4-N5-C6-O7 -64°; N5-C6-O7-H16 -64°,1.19
3,C1-S2-C3-C4 65°; S2-C3-C4-N5 -126°; C4-N5-C6-O7 76°; N5-C6-O7-H16 60°,1.44
4,C1-S2-C3-C4 -59°; S2-C3-C4-N5 -71°; C4-N5-C6-O7 -153°; N5-C6-O7-H16 -37°,1.51
5,C1-S2-C3-C4 -172°; S2-C3-C4-N5 -97°; C4-N5-C6-O7 180°; N5-C6-O7-H16 -9°,2.20

## C[C@H]1CN(CC(C)(C)C)CC[C@H]2[C@H](CO)C[C@H]3CCCC[C@@H]3[C@@H]21

conformer,shape,ΔE (kcal/mol)
1,C3-N4-C5-C6 -127°; N4-C5-C6-C7 -179°; C12-C13-C14-O15 -64°; C13-C14-O15-H49 -70°,0.00
2,C3-N4-C5-C6 -111°; N4-C5-C6-C7 59°; C12-C13-C14-O15 -64°; C13-C14-O15-H49 69°,1.48
3,C3-N4-C5-C6 106°; N4-C5-C6-C7 -180°; C12-C13-C14-O15 165°; C13-C14-O15-H49 61°,1.76
4,C3-N4-C5-C6 108°; N4-C5-C6-C7 -59°; C12-C13-C14-O15 61°; C13-C14-O15-H49 175°,3.16
5,C3-N4-C5-C6 140°; N4-C5-C6-C7 -178°; C12-C13-C14-O15 -62°; C13-C14-O15-H49 -69°,5.14